# Geometry and vibrations, calculated (isolated molecules, Å, at the energy minimum)

## CC1CCN(C)CC1, C7H15N

Frequencies (harmonic, cm-1): 114, 226, 247, 251, 264, 286, 372, 383, 391, 447, 498, 608, 786, 824, 828, 910, 968, 988, 1004, 1012, 1044, 1102, 1110, 1135, 1165, 1181, 1187, 1201, 1248, 1297, 1314, 1321, 1341, 1348, 1385, 1392, 1410, 1413, 1420, 1460, 1477, 1490, 1496, 1497, 1504, 1506, 1512, 1513, 2893, 2898, 2936, 3000, 3025, 3026, 3030, 3067, 3070, 3073, 3075, 3078, 3100, 3106, 3120
Zero-point energy: 564.5 kJ/mol
Entropy at 298.15 K (vibrations below 60 cm^-1 counted as 60): 363.9 J/(mol K)
Rotational constants (GHz): 4.384, 1.384, 1.130

23
CC1CCN(C)CC1
C 0.38 1.40 0.11
H -0.66 -2.30 0.37
C 0.95 -1.01 -0.27
H 0.45 2.41 -0.29
H 2.67 -1.79 -1.35
C -1.73 2.05 1.02
H 1.44 -1.07 0.70
H -0.77 -0.30 1.81
H 0.69 0.49 -1.79
H -2.79 1.80 1.07
H 2.16 0.69 -0.84
C -1.20 -0.26 0.79
H -1.02 -1.33 -1.06
N -1.04 1.07 0.22
C 1.11 0.42 -0.78
H -2.27 -0.47 0.88
C 1.61 -2.01 -1.21
H 0.84 1.41 1.11
H -1.63 3.03 0.57
H 1.52 -3.03 -0.83
H 1.14 -1.97 -2.20
C -0.53 -1.31 -0.08
H -1.34 2.10 2.05

## CCC1CCN(Br)CC1, C7H14BrN

Frequencies (harmonic, cm-1): 66, 98, 166, 203, 228, 248, 263, 284, 388, 405, 448, 478, 513, 688, 769, 816, 835, 890, 940, 944, 1002, 1024, 1032, 1051, 1074, 1118, 1135, 1168, 1190, 1209, 1270, 1274, 1297, 1315, 1321, 1346, 1366, 1380, 1397, 1402, 1410, 1419, 1476, 1488, 1496, 1501, 1508, 1515, 1516, 2971, 2972, 2991, 3020, 3031, 3034, 3038, 3058, 3082, 3090, 3105, 3107, 3111, 3118
Zero-point energy: 538.9 kJ/mol
Entropy at 298.15 K (vibrations below 60 cm^-1 counted as 60): 408.9 J/(mol K)
Rotational constants (GHz): 3.863, 0.444, 0.410

23
CCC1CCN(Br)CC1
C 0.19 -1.92 -0.60
H -0.16 -0.01 1.38
H 2.28 2.83 1.41
H -0.10 2.44 0.98
H 0.01 -2.40 0.37
C 0.62 1.78 0.50
C -0.01 0.40 0.37
Br -1.87 -3.40 -1.62
H -2.05 1.09 0.26
H 2.71 1.24 0.78
H -2.17 -1.37 0.46
C -1.36 0.48 -0.32
H 1.12 -0.15 -1.38
C 0.88 -0.58 -0.40
C 1.92 1.81 1.28
N -1.06 -1.70 -1.32
H 1.82 -0.75 0.12
C -1.98 -0.90 -0.52
H -2.93 -0.83 -1.05
H 0.78 2.19 -0.50
H 1.79 1.37 2.27
H -1.25 0.95 -1.30
H 0.82 -2.59 -1.19

## CCC1CCN(C(N)=O)CC1, C8H16N2O

Frequencies (harmonic, cm-1): 41, 83, 87, 140, 173, 218, 248, 340, 344, 380, 424, 436, 454, 462, 517, 574, 600, 619, 755, 763, 790, 817, 831, 931, 937, 982, 986, 1022, 1031, 1065, 1077, 1119, 1124, 1158, 1193, 1205, 1233, 1272, 1298, 1299, 1317, 1336, 1350, 1377, 1380, 1398, 1403, 1416, 1418, 1471, 1481, 1485, 1491, 1497, 1508, 1511, 1516, 1633, 1751, 2978, 3020, 3021, 3027, 3033, 3036, 3036, 3060, 3078, 3083, 3108, 3118, 3134, 3150, 3581, 3693
Zero-point energy: 639.5 kJ/mol
Entropy at 298.15 K (vibrations below 60 cm^-1 counted as 60): 433.2 J/(mol K)
Rotational constants (GHz): 2.226, 0.632, 0.574

27
CCC1CCN(C(N)=O)CC1
N 0.29 1.69 0.86
C 0.26 -2.15 -1.09
H -1.66 3.32 0.84
C 1.56 0.98 0.79
C -0.82 0.81 1.18
H -0.73 -4.02 -1.57
H 2.34 1.70 0.56
C 0.34 -1.09 0.00
H -1.75 1.38 1.25
H -1.07 4.26 -0.43
H -0.63 0.38 2.17
H -0.61 -3.70 0.15
H 1.37 0.34 -1.25
H -1.79 -2.84 -0.82
C -0.96 -0.30 0.15
H -1.22 0.15 -0.82
H 1.76 0.55 1.77
C 1.50 -0.12 -0.26
H 0.53 -1.59 0.96
C 0.16 2.79 0.05
N -1.11 3.35 -0.00
O 1.08 3.26 -0.59
C -0.78 -3.24 -0.82
H 2.44 -0.67 -0.28
H 0.05 -1.66 -2.04
H -1.78 -0.96 0.44
H 1.24 -2.62 -1.19

## CCC1CCN(C2CC2)CC1, C10H19N

Frequencies (harmonic, cm-1): 53, 81, 94, 144, 174, 242, 253, 300, 318, 385, 405, 420, 466, 528, 556, 640, 732, 755, 799, 810, 831, 839, 876, 894, 926, 973, 991, 1014, 1020, 1033, 1046, 1057, 1066, 1073, 1088, 1116, 1142, 1151, 1182, 1200, 1205, 1213, 1238, 1270, 1282, 1301, 1328, 1359, 1361, 1371, 1388, 1390, 1400, 1415, 1417, 1421, 1458, 1482, 1487, 1493, 1497, 1502, 1509, 1513, 1519, 3007, 3026, 3026, 3030, 3033, 3034, 3038, 3068, 3070, 3078, 3081, 3087, 3090, 3109, 3116, 3148, 3153, 3238, 3250
Zero-point energy: 730.7 kJ/mol
Entropy at 298.15 K (vibrations below 60 cm^-1 counted as 60): 430.6 J/(mol K)
Rotational constants (GHz): 2.722, 0.612, 0.561

30
CCC1CCN(C2CC2)CC1
H 2.14 -1.14 -0.62
C -0.65 -1.49 -3.15
C 1.44 -0.39 -0.26
H 1.98 0.55 -0.17
C -0.54 2.46 2.73
H -0.02 3.32 3.15
H 0.43 -1.79 1.02
H -1.28 2.83 2.02
H -1.96 1.14 0.78
H 1.55 -1.73 -3.10
C 0.88 -0.80 1.10
H -1.80 -0.55 0.39
H -0.12 1.72 -0.77
C -0.60 0.74 -0.84
H -0.55 -0.57 -3.71
H -1.07 1.96 3.54
H -1.52 -2.09 -3.37
H -1.36 0.81 -1.62
H -0.69 -2.06 -1.02
C -0.15 -1.45 -1.74
C 0.63 -2.19 -2.78
H 1.24 1.26 2.77
H 1.69 -0.88 1.83
C 0.45 1.50 2.06
H 0.63 -3.27 -2.75
H -0.68 -0.25 2.47
N 0.41 -0.21 -1.29
C -0.18 0.19 1.60
H 0.93 2.01 1.23
C -1.24 0.38 0.50

## CCC1CCN(CN)CC1, C8H18N2

Frequencies (harmonic, cm-1): 59, 96, 119, 183, 190, 244, 249, 275, 318, 348, 384, 429, 450, 479, 516, 596, 769, 785, 824, 841, 879, 921, 945, 957, 998, 1008, 1032, 1051, 1075, 1111, 1130, 1149, 1162, 1181, 1192, 1212, 1248, 1270, 1301, 1308, 1318, 1334, 1350, 1376, 1381, 1390, 1399, 1410, 1414, 1419, 1441, 1477, 1489, 1496, 1496, 1503, 1508, 1514, 1516, 1669, 2895, 2902, 2952, 2985, 3018, 3026, 3030, 3036, 3057, 3069, 3076, 3079, 3079, 3086, 3109, 3118, 3515, 3606
Zero-point energy: 686.8 kJ/mol
Entropy at 298.15 K (vibrations below 60 cm^-1 counted as 60): 422.1 J/(mol K)
Rotational constants (GHz): 3.615, 0.628, 0.565

28
CCC1CCN(CN)CC1
C 0.02 0.20 1.37
H -0.64 2.23 1.18
H -0.98 -0.14 1.67
H -0.25 -2.55 1.54
C 0.77 -2.20 1.34
H 1.09 -3.59 -0.30
H -1.05 -1.45 -0.58
H 0.59 0.39 2.29
H 1.63 -4.19 1.26
H 0.82 0.66 -1.76
H 1.23 -2.00 2.31
H -0.76 0.18 -2.40
H -1.59 3.85 0.07
C 1.56 -3.30 0.63
H -2.84 2.97 -0.49
H -0.13 3.03 -1.54
H 1.72 -0.57 0.33
C -0.19 0.29 -1.48
N -0.88 1.26 -0.64
C -1.08 2.51 -1.38
C -0.12 1.49 0.58
H -1.48 2.24 -2.35
H 2.57 -2.97 0.41
C 0.69 -0.90 0.55
H 0.47 -1.74 -1.43
H 0.88 1.89 0.35
N -1.99 3.45 -0.76
C -0.05 -1.04 -0.77

## CCC1CCN(CO)CC1, C8H17NO

Frequencies (harmonic, cm-1): 60, 95, 123, 178, 195, 246, 251, 287, 343, 352, 389, 428, 448, 486, 531, 614, 768, 805, 826, 855, 938, 947, 998, 1004, 1022, 1048, 1056, 1075, 1112, 1118, 1149, 1163, 1185, 1199, 1223, 1252, 1272, 1303, 1310, 1319, 1336, 1351, 1376, 1380, 1395, 1401, 1411, 1417, 1421, 1453, 1477, 1489, 1496, 1500, 1508, 1514, 1516, 1532, 2913, 2917, 2978, 2986, 3018, 3026, 3030, 3037, 3039, 3057, 3071, 3078, 3085, 3107, 3109, 3118, 3819
Zero-point energy: 654.0 kJ/mol
Entropy at 298.15 K (vibrations below 60 cm^-1 counted as 60): 419.6 J/(mol K)
Rotational constants (GHz): 3.600, 0.631, 0.568

27
CCC1CCN(CO)CC1
O 2.35 1.85 -2.79
C -2.23 -1.30 2.42
C -1.11 -0.31 -0.29
C -1.18 -0.22 2.24
H 2.33 -0.15 -2.72
H 0.91 0.56 -3.53
H -0.79 -0.27 -2.43
C 1.60 0.67 -2.69
C 0.81 0.64 0.97
C -0.21 -0.39 -1.51
H -1.65 0.65 -0.32
H 1.46 0.52 1.84
H 2.15 -0.47 -0.31
H -0.53 -0.20 3.12
H -1.65 0.76 2.20
H -1.85 -1.10 -0.35
C -0.31 -0.40 1.00
H 0.26 -1.39 -1.55
H 0.38 1.64 1.01
H 0.15 -1.39 1.04
C 1.65 0.51 -0.29
H -1.78 -2.29 2.44
H -2.78 -1.16 3.36
H -2.97 -1.28 1.62
H 2.42 1.28 -0.33
H 1.74 2.58 -2.67
N 0.81 0.66 -1.48